# Calculated enthalpies of isomers (gas phase, 298.15 K, ±0.2 kcal/mol)

## C15H21F2NS

isomer	relative enthalpy (kcal/mol)
FC(F)[C@H]1C[C@]2(/C=C/[C@H]3CS[C@H]4NCCC[C@@H]34)C[C@H]12	0.0
FC(F)[C@H]1C[C@]2(/C=C\[C@H]3CS[C@H]4NCCC[C@@H]34)C[C@H]12	1.2
FC(F)[C@H]1C[C@]2(/C=C\[C@@H]3CS[C@@H]4NCCC[C@H]43)C[C@H]12	3.3

## C8H16S

isomer	relative enthalpy (kcal/mol)
CS[C@H]1CC[C@@H]1C(C)C	0.0
CS[C@H]1CC[C@H]1C(C)C	1.1

## C9H15NO2

isomer	relative enthalpy (kcal/mol)
O=[N+]([O-])[C@H]1CCC[C@@H](C2CC2)C1	0.0
O=[N+]([O-])[C@H]1CCC[C@H](C2CC2)C1	1.5

## C6H8O3

isomer	relative enthalpy (kcal/mol)
O=CC/C=C/CC(=O)O	0.0
O=CC/C=C\CC(=O)O	1.2